## Computed enthalpies of isomers (gas phase, 298.15 K)

### C7H8N2O3 (±0.02 eV)

isomer	enthalpy above the lowest of these (eV)
CC(=O)Oc1ccnc(CO)n1	0.000
COC(=O)[C@H](O)c1ccncn1	0.334
NC(=O)C[C@H](N=O)c1ccco1	2.470

### C6H10O3S (±0.009 eV)

isomer	enthalpy above the lowest of these (eV)
CCC(=O)/C=C/S(C)(=O)=O	0.000
CCC(=O)/C=C\S(C)(=O)=O	0.105

### C16H19N3S2 (±0.013 eV)

isomer	enthalpy above the lowest of these (eV)
C#C[C@H](SC)c1ncsc1[C@@H](C)n1cnc2c1CCCC2	0.000
C#C[C@H](SC)c1ncsc1[C@H](C)n1cnc2c1CCCC2	0.003

### C10H14O4 (±0.01 eV)

isomer	enthalpy above the lowest of these (eV)
CC(=O)C[C@H]1CC[C@H](CC(=O)O)C1=O	0.000
CC(=O)C[C@H]1CC[C@@H](CC(=O)O)C1=O	0.059

### C10H11N3OS (±0.03 eV)

isomer	enthalpy above the lowest of these (eV)
CSc1ccc2nc(NC(C)=O)[nH]c2c1	0.000
CCn1nnc2cccc(SC(C)=O)c21	1.761
C[S@](=O)c1cc(-c2ccc(N)cc2)n[nH]1	2.188

### C9H18N2S (±0.02 eV)

isomer	enthalpy above the lowest of these (eV)
CS[C@]12CNCC[C@H]1CCCN2	0.000
CN(C)[C@H]1CC[C@@H]2NCS[C@@]21C	0.419